Conformers, computed (gas phase, atoms numbered as in the SMILES, hydrogens last, ±0.4 kJ/mol)

CC(C)(C)c1cc(C=O)c(C(F)F)c(OC(=O)[C@H]2CCCS2)c1:

| conformer | shape | energy above the lowest (kJ/mol) |
| --- | --- | --- |
| 1 | C1-C2-C5-C6 117°; C6-C7-C8-O9 1°; C7-C10-C11-F12 -59°; C10-C14-O15-C16 -97°; C14-O15-C16-O17 -3° | 0.0 |
| 2 | C1-C2-C5-C6 179°; C6-C7-C8-O9 0°; C7-C10-C11-F12 -58°; C10-C14-O15-C16 120°; C14-O15-C16-O17 -7° | 5.8 |
| 3 | C1-C2-C5-C6 -179°; C6-C7-C8-O9 1°; C7-C10-C11-F12 55°; C10-C14-O15-C16 116°; C14-O15-C16-O17 4° | 6.8 |
| 4 | C1-C2-C5-C6 -121°; C6-C7-C8-O9 174°; C7-C10-C11-F12 -127°; C10-C14-O15-C16 -108°; C14-O15-C16-O17 -2° | 8.1 |
| 5 | C1-C2-C5-C6 -61°; C6-C7-C8-O9 -1°; C7-C10-C11-F12 -58°; C10-C14-O15-C16 -127°; C14-O15-C16-O17 8° | 8.2 |

CC(C)(C)c1cc(CCO)c2ncccc2c1:

| conformer | shape | energy above the lowest (kJ/mol) |
| --- | --- | --- |
| 1 | C1-C2-C5-C6 180°; C6-C7-C8-C9 110°; C7-C8-C9-O10 85°; C8-C9-O10-H32 -33°; hydrogen bond O10-H···N12 1.88 Å | 0.0 |
| 2 | C1-C2-C5-C6 60°; C6-C7-C8-C9 100°; C7-C8-C9-O10 -180°; C8-C9-O10-H32 -66° | 7.7 |
| 3 | C1-C2-C5-C6 1°; C6-C7-C8-C9 -98°; C7-C8-C9-O10 62°; C8-C9-O10-H32 -59° | 8.2 |
| 4 | C1-C2-C5-C6 180°; C6-C7-C8-C9 -102°; C7-C8-C9-O10 177°; C8-C9-O10-H32 173° | 10.4 |

CC(C)(C)c1cc(CCO)nc(OCc2ccco2)c1:

| conformer | shape | energy above the lowest (kJ/mol) |
| --- | --- | --- |
| 1 | C1-C2-C5-C6 -2°; C6-C7-C8-C9 139°; C7-C8-C9-O10 68°; C8-C9-O10-H35 -49°; N11-C12-O13-C14 -7°; hydrogen bond O10-H···N11 1.94 Å | 0.0 |
| 2 | C1-C2-C5-C6 -119°; C6-C7-C8-C9 135°; C7-C8-C9-O10 70°; C8-C9-O10-H35 -48°; N11-C12-O13-C14 3°; hydrogen bond O10-H···N11 1.99 Å | 3.4 |
| 3 | C1-C2-C5-C6 -119°; C6-C7-C8-C9 -113°; C7-C8-C9-O10 -75°; C8-C9-O10-H35 47°; N11-C12-O13-C14 -5°; hydrogen bond O10-H···N11 2.28 Å | 3.9 |
| 4 | C1-C2-C5-C6 0°; C6-C7-C8-C9 -121°; C7-C8-C9-O10 -72°; C8-C9-O10-H35 48°; N11-C12-O13-C14 -4°; hydrogen bond O10-H···N11 2.09 Å | 4.4 |
| 5 | C1-C2-C5-C6 -119°; C6-C7-C8-C9 132°; C7-C8-C9-O10 70°; C8-C9-O10-H35 -47°; N11-C12-O13-C14 0°; hydrogen bond O10-H···N11 2.00 Å | 7.2 |

CC(C)(C)c1cc(CCc2cnco2)n(B(O)O)n1:

| conformer | shape | energy above the lowest (kJ/mol) |
| --- | --- | --- |
| 1 | C1-C2-C5-C6 180°; C6-C7-C8-C9 101°; C7-C8-C9-C10 -179°; C8-C9-C10-C11 -113°; C7-N15-B16-O17 3°; hydrogen bond O18-H···N19 2.16 Å | 0.0 |
| 2 | C1-C2-C5-C6 -62°; C6-C7-C8-C9 -101°; C7-C8-C9-C10 178°; C8-C9-C10-C11 -115°; C7-N15-B16-O17 -2°; hydrogen bond O18-H···N19 2.16 Å | 0.9 |
| 3 | C1-C2-C5-C6 -2°; C6-C7-C8-C9 -101°; C7-C8-C9-C10 52°; C8-C9-C10-C11 88°; C7-N15-B16-O17 -1°; hydrogen bond O18-H···N19 2.16 Å | 1.2 |
| 4 | C1-C2-C5-C6 -177°; C6-C7-C8-C9 -84°; C7-C8-C9-C10 -71°; C8-C9-C10-C11 -107°; C7-N15-B16-O17 -174°; hydrogen bond O17-H···N19 2.14 Å | 2.0 |
| 5 | C1-C2-C5-C6 -18°; C6-C7-C8-C9 100°; C7-C8-C9-C10 180°; C8-C9-C10-C11 -1°; C7-N15-B16-O17 1°; hydrogen bond O18-H···N19 2.16 Å | 3.1 |